Effects of one substituent, computed (isolated molecules, 298.15 K, ±0.5 kcal/mol):

**Bond dissociation enthalpy**

substituent: molecule | product | bond dissociation enthalpy (kcal/mol)
isopropyl: COC(=O)c1ccc2c(C(C)C)c[nH]c2c1 | COC(=O)c1[c]c2[nH]cc(C(C)C)c2cc1 + [H] | 113.9
cyclopropyl: COC(=O)c1ccc2c(C3CC3)c[nH]c2c1 | COC(=O)c1[c]c2[nH]cc(C3CC3)c2cc1 + [H] | 114.5
methyl: COC(=O)c1ccc2c(C)c[nH]c2c1 | COC(=O)c1[c]c2[nH]cc(C)c2cc1 + [H] | 114.5
dimethylamino: COC(=O)c1ccc2c(N(C)C)c[nH]c2c1 | COC(=O)c1[c]c2[nH]cc(N(C)C)c2cc1 + [H] | 114.5
H: COC(=O)c1ccc2cc[nH]c2c1 | COC(=O)c1[c]c2[nH]ccc2cc1 + [H] | 114.6
hydroxy: COC(=O)c1ccc2c(O)c[nH]c2c1 | COC(=O)c1[c]c2[nH]cc(O)c2cc1 + [H] | 114.7
mercapto: COC(=O)c1ccc2c(S)c[nH]c2c1 | COC(=O)c1[c]c2[nH]cc(S)c2cc1 + [H] | 114.7
acetamido: COC(=O)c1ccc2c(NC(C)=O)c[nH]c2c1 | COC(=O)c1[c]c2[nH]cc(NC(C)=O)c2cc1 + [H] | 114.7
methoxy: COC(=O)c1ccc2c(OC)c[nH]c2c1 | COC(=O)c1[c]c2[nH]cc(OC)c2cc1 + [H] | 114.7
acetoxy: COC(=O)c1ccc2c(OC(C)=O)c[nH]c2c1 | COC(=O)c1[c]c2[nH]cc(OC(C)=O)c2cc1 + [H] | 114.8
bromo: COC(=O)c1ccc2c(Br)c[nH]c2c1 | COC(=O)c1[c]c2[nH]cc(Br)c2cc1 + [H] | 114.8
ethynyl: C#Cc1c[nH]c2cc(C(=O)OC)ccc12 | C#Cc1c[nH]c2[c]c(C(=O)OC)ccc12 + [H] | 114.9
chloro: COC(=O)c1ccc2c(Cl)c[nH]c2c1 | COC(=O)c1[c]c2[nH]cc(Cl)c2cc1 + [H] | 114.9
acetyl: COC(=O)c1ccc2c(C(C)=O)c[nH]c2c1 | COC(=O)c1[c]c2[nH]cc(C(C)=O)c2cc1 + [H] | 114.9
formyl: COC(=O)c1ccc2c(C=O)c[nH]c2c1 | COC(=O)c1[c]c2[nH]cc(C=O)c2cc1 + [H] | 115.0
carboxy: COC(=O)c1ccc2c(C(=O)O)c[nH]c2c1 | COC(=O)c1[c]c2[nH]cc(C(=O)O)c2cc1 + [H] | 115.0
methylsulfonyl: COC(=O)c1ccc2c(S(C)(=O)=O)c[nH]c2c1 | COC(=O)c1[c]c2[nH]cc(S(C)(=O)=O)c2cc1 + [H] | 115.0
trifluoromethyl: COC(=O)c1ccc2c(C(F)(F)F)c[nH]c2c1 | COC(=O)c1[c]c2[nH]cc(C(F)(F)F)c2cc1 + [H] | 115.1
cyano: COC(=O)c1ccc2c(C#N)c[nH]c2c1 | COC(=O)c1[c]c2[nH]cc(C#N)c2cc1 + [H] | 115.2
nitro: COC(=O)c1ccc2c([N+](=O)[O-])c[nH]c2c1 | COC(=O)c1[c]c2[nH]cc([N+](=O)[O-])c2cc1 + [H] | 115.3

**Deprotonation enthalpy**

substituent: molecule | product | deprotonation enthalpy (kcal/mol)
carboxy: CSC(N)C(=O)NCC(=O)O | CSC(N)C(=O)[N-]CC(=O)O | 332.7
methylsulfonyl: CSC(N)C(=O)NCS(C)(=O)=O | CSC(N)C(=O)[N-]CS(C)(=O)=O | 336.5
cyano: CSC(N)C(=O)NCC#N | CSC(N)C(=O)[N-]CC#N | 337.1
carbamoyl: CSC(N)C(=O)NCC(N)=O | CSC(N)C(=O)[N-]CC(N)=O | 341.0
trifluoromethyl: CSC(N)C(=O)NCC(F)(F)F | CSC(N)C(=O)[N-]CC(F)(F)F | 342.7
chloro: CSC(N)C(=O)NCCl | CSC(N)C(=O)[N-]CCl | 343.3
mercapto: CSC(N)C(=O)NCS | CSC(N)C(=O)[N-]CS | 344.8
fluoro: CSC(N)C(=O)NCF | CSC(N)C(=O)[N-]CF | 345.2
acetyl: CSC(N)C(=O)NCC(C)=O | CSC(N)C(=O)[N-]CC(C)=O | 345.9
formyl: CSC(N)C(=O)NCC=O | CSC(N)C(=O)[N-]CC=O | 346.3
hydroxymethyl: CSC(N)C(=O)NCCO | CSC(N)C(=O)[N-]CCO | 346.7
ethynyl: C#CCNC(=O)C(N)SC | C#CC[N-]C(=O)C(N)SC | 347.6
acetoxy: CSC(N)C(=O)NCOC(C)=O | CSC(N)C(=O)[N-]COC(C)=O | 348.2
hydroxy: CSC(N)C(=O)NCO | CSC(N)C(=O)[N-]CO | 349.0
dimethylamino: CSC(N)C(=O)NCN(C)C | CSC(N)C(=O)[N-]CN(C)C | 349.3
aminomethyl: CSC(N)C(=O)NCCN | CSC(N)C(=O)[N-]CCN | 350.0
amino: CSC(N)C(=O)NCN | CSC(N)C(=O)[N-]CN | 350.2
cyclopropyl: CSC(N)C(=O)NCC1CC1 | CSC(N)C(=O)[N-]CC1CC1 | 352.5
ethyl: CCCNC(=O)C(N)SC | CCC[N-]C(=O)C(N)SC | 352.9
H: CNC(=O)C(N)SC | C[N-]C(=O)C(N)SC | 353.9

**Proton affinity**

substituent: molecule | product | proton affinity (kcal/mol)
nitro: O=C(CCl)Nc1cccc([N+](=O)[O-])c1 | O=[N+]([O-])c1cccc(NC(=[OH+])CCl)c1 | 198.2
methylsulfonyl: CS(=O)(=O)c1cccc(NC(=O)CCl)c1 | CS(=O)(=O)c1cccc(NC(=[OH+])CCl)c1 | 200.8
fluoro: O=C(CCl)Nc1cccc(F)c1 | [OH+]=C(CCl)Nc1cccc(F)c1 | 202.5
chloro: O=C(CCl)Nc1cccc(Cl)c1 | [OH+]=C(CCl)Nc1cccc(Cl)c1 | 202.6
carboxy: O=C(CCl)Nc1cccc(C(=O)O)c1 | O=C(O)c1cccc(NC(=[OH+])CCl)c1 | 203.2
ethynyl: C#Cc1cccc(NC(=O)CCl)c1 | C#Cc1cccc(NC(=[OH+])CCl)c1 | 204.2
acetyl: CC(=O)c1cccc(NC(=O)CCl)c1 | CC(=O)c1cccc(NC(=[OH+])CCl)c1 | 204.3
mercapto: O=C(CCl)Nc1cccc(S)c1 | [OH+]=C(CCl)Nc1cccc(S)c1 | 204.4
methoxycarbonyl: COC(=O)c1cccc(NC(=O)CCl)c1 | COC(=O)c1cccc(NC(=[OH+])CCl)c1 | 204.7
H: O=C(CCl)Nc1ccccc1 | [OH+]=C(CCl)Nc1ccccc1 | 205.7
cyclopropyl: O=C(CCl)Nc1cccc(C2CC2)c1 | [OH+]=C(CCl)Nc1cccc(C2CC2)c1 | 206.0
carbamoyl: NC(=O)c1cccc(NC(=O)CCl)c1 | NC(=O)c1cccc(NC(=[OH+])CCl)c1 | 206.7
methyl: Cc1cccc(NC(=O)CCl)c1 | Cc1cccc(NC(=[OH+])CCl)c1 | 206.9
ethyl: CCc1cccc(NC(=O)CCl)c1 | CCc1cccc(NC(=[OH+])CCl)c1 | 207.2
tert-butyl: CC(C)(C)c1cccc(NC(=O)CCl)c1 | CC(C)(C)c1cccc(NC(=[OH+])CCl)c1 | 207.8
amino: Nc1cccc(NC(=O)CCl)c1 | Nc1cccc(NC(=[OH+])CCl)c1 | 207.9
hydroxymethyl: O=C(CCl)Nc1cccc(CO)c1 | OCc1cccc(NC(=[OH+])CCl)c1 | 208.2
dimethylamino: CN(C)c1cccc(NC(=O)CCl)c1 | CN(C)c1cccc(NC(=[OH+])CCl)c1 | 209.9
benzyl: O=C(CCl)Nc1cccc(Cc2ccccc2)c1 | [OH+]=C(CCl)Nc1cccc(Cc2ccccc2)c1 | 211.9
acetamido: CC(=O)Nc1cccc(NC(=O)CCl)c1 | CC(=O)Nc1cccc(NC(=[OH+])CCl)c1 | 212.4